Calculated positions (Å) and forces (eV/Å, ±0.009), distorted molecules. Atoms in the order of the SMILES, hydrogens last

NC(=O)C1=CC(=O)C=CC1=O:

Energy above the relaxed shape: 0.204 eV

N1: at (1.437, -2.011, 1.354); force (0.676, -0.110, 0.458)
C2: at (1.615, -0.745, 0.948); force (2.563, 1.060, -0.085)
O3: at (2.708, -0.127, 1.083); force (-2.497, -1.284, -0.127)
C4: at (0.471, -0.074, 0.221); force (-0.230, -1.049, 0.398)
C5: at (0.678, 1.164, -0.206); force (-0.467, 1.827, -0.587)
C6: at (-0.400, 1.965, -0.910); force (0.703, 0.261, -0.306)
O7: at (-0.176, 3.113, -1.305); force (-0.415, -1.357, 0.536)
C8: at (-1.701, 1.267, -1.151); force (0.884, 2.317, -0.409)
C9: at (-1.885, 0.044, -0.741); force (-0.485, -2.167, 0.547)
C10: at (-0.847, -0.727, -0.039); force (0.140, -1.130, 0.597)
O11: at (-1.100, -1.890, 0.318); force (0.308, 1.227, -0.384)
H12: at (2.226, -2.460, 1.841); force (-0.894, 0.409, -0.543)
H13: at (0.555, -2.465, 1.174); force (0.045, -0.096, 0.113)
H14: at (1.624, 1.675, -0.024); force (-0.233, -0.226, -0.068)
H15: at (-2.451, 1.835, -1.669); force (-0.185, 0.133, -0.132)
H16: at (-2.803, -0.516, -0.898); force (0.087, 0.187, -0.006)

FC(F)[C@@H]1N[C@H]1[C@@H]1CO1:

Energy above the relaxed shape: 7.999 eV

F1: at (2.352, 1.476, -0.486); force (-0.570, 1.312, 0.664)
C2: at (1.848, 0.484, -1.250); force (-0.617, -2.068, 4.504)
F3: at (2.894, -0.314, -1.340); force (1.282, -1.513, -1.433)
C4: at (0.740, -0.388, -0.377); force (2.901, 3.675, -5.085)
N5: at (-0.219, -0.937, -1.330); force (10.838, 21.442, -13.337)
C6: at (-0.546, 0.151, -0.541); force (-3.533, 4.272, 1.141)
C7: at (-1.506, 0.116, 0.626); force (1.866, -1.319, -1.772)
C8: at (-0.865, 0.318, 1.892); force (-25.957, -6.284, -3.485)
O9: at (-1.259, -1.013, 1.420); force (1.978, -0.632, 0.697)
H10: at (1.569, 0.928, -2.162); force (-0.858, -0.087, -1.261)
H11: at (1.051, -0.967, 0.400); force (0.922, -1.260, 2.032)
H12: at (-0.500, -1.542, -0.993); force (-11.127, -24.400, 12.417)
H13: at (-0.709, 1.113, -1.063); force (0.532, -0.491, 0.067)
H14: at (-2.536, 0.109, 0.431); force (-1.295, 1.294, -0.204)
H15: at (-1.900, 0.421, 2.849); force (3.481, 0.605, -2.537)
H16: at (-0.149, 0.526, 2.208); force (20.158, 5.453, 7.593)

N#Cc1ccc([C@@H]2C=CCC2)cc1:

Energy above the relaxed shape: 0.496 eV

N1: at (5.512, 0.910, 1.271); force (2.846, 0.252, 0.620)
C2: at (4.408, 0.815, 1.031); force (-3.726, -0.266, -0.833)
C3: at (2.981, 0.683, 0.727); force (1.089, 0.204, -0.001)
C4: at (2.266, 1.796, 0.243); force (1.145, -0.049, 0.653)
C5: at (0.919, 1.686, -0.001); force (1.235, 0.794, -0.366)
C6: at (0.301, 0.492, 0.154); force (-3.244, -1.349, -0.156)
C7: at (-1.238, 0.354, -0.208); force (2.879, -1.744, 1.162)
C8: at (-2.026, -0.405, 0.852); force (-0.678, -0.163, -1.801)
C9: at (-2.923, -1.227, 0.280); force (1.374, 0.841, -0.315)
C10: at (-2.784, -1.171, -1.230); force (-1.456, -1.529, -0.606)
C11: at (-1.437, -0.500, -1.466); force (-0.398, 0.500, -0.652)
C12: at (0.962, -0.611, 0.638); force (2.480, -0.219, 0.163)
C13: at (2.366, -0.550, 0.908); force (-1.475, -0.429, 0.448)
H14: at (2.803, 2.737, 0.138); force (-0.213, -0.204, -0.085)
H15: at (0.416, 2.534, -0.386); force (-0.616, 0.630, -0.217)
H16: at (-1.566, 1.339, -0.308); force (-0.910, 1.591, -0.301)
H17: at (-1.964, -0.223, 1.883); force (0.238, 0.288, 1.185)
H18: at (-3.622, -1.801, 0.838); force (-0.514, -0.435, 0.090)
H19: at (-3.640, -0.591, -1.648); force (0.570, -0.259, 0.165)
H20: at (-2.865, -2.207, -1.702); force (0.171, 1.287, 0.527)
H21: at (-0.666, -1.268, -1.550); force (0.035, 0.163, 0.165)
H22: at (-1.420, 0.099, -2.405); force (0.032, -0.381, 0.664)
H23: at (0.481, -1.553, 0.761); force (-0.505, -0.437, 0.095)
H24: at (2.888, -1.428, 1.352); force (-0.360, 0.916, -0.602)

CC#C/C=C/C=C\C=C\O:

Energy above the relaxed shape: 1.589 eV

C1: at (4.094, 1.218, 2.348); force (5.215, -2.148, 0.791)
C2: at (2.903, 1.327, 1.697); force (-6.794, 1.359, -3.357)
C3: at (1.790, 1.489, 1.138); force (3.963, -0.078, 1.990)
C4: at (0.561, 1.751, 0.523); force (-0.719, -5.396, -0.625)
C5: at (-0.210, 0.671, 0.056); force (0.981, 0.815, -0.753)
C6: at (-1.484, 0.919, -0.659); force (0.773, -0.737, 1.201)
C7: at (-2.304, -0.053, -1.130); force (0.745, -0.012, -0.371)
C8: at (-1.979, -1.505, -1.220); force (3.361, 3.716, 2.265)
C9: at (-2.826, -2.272, -1.773); force (-1.213, -7.009, -1.152)
O10: at (-2.716, -3.800, -1.855); force (-0.842, 4.096, -0.268)
H11: at (4.890, 1.972, 2.013); force (-1.155, -0.993, 0.414)
H12: at (4.529, 0.132, 2.092); force (-0.565, 2.251, 0.682)
H13: at (4.018, 1.264, 3.439); force (-0.036, 0.057, -0.177)
H14: at (0.169, 2.678, 0.440); force (-0.932, 2.904, -0.131)
H15: at (0.241, -0.377, 0.042); force (-0.704, 1.649, 0.327)
H16: at (-1.802, 1.959, -0.673); force (-0.079, -0.214, -0.107)
H17: at (-3.225, 0.298, -1.573); force (-0.185, -0.295, -0.080)
H18: at (-0.969, -1.791, -0.802); force (-1.501, -0.078, -0.561)
H19: at (-3.742, -2.050, -2.200); force (-1.487, 0.760, -0.619)
H20: at (-1.875, -3.923, -1.458); force (1.172, -0.646, 0.530)

C=C/C=C(/Oc1ccccc1)C(=O)C(F)(F)F:

Energy above the relaxed shape: 10.134 eV

C1: at (2.667, 2.832, -0.990); force (-13.257, -6.058, 1.216)
C2: at (2.398, 1.799, -0.122); force (0.632, 0.470, 1.388)
C3: at (1.005, 1.113, 0.156); force (7.728, 11.321, -8.815)
C4: at (0.825, 0.206, 0.875); force (-2.963, -9.339, 9.080)
O5: at (-0.479, -0.343, 1.037); force (5.296, 0.739, 7.339)
C6: at (-1.207, -0.394, 0.074); force (-7.521, -2.626, -11.136)
C7: at (-0.796, -1.279, -1.204); force (5.074, 4.459, 13.448)
C8: at (-1.610, -1.221, -2.074); force (-5.478, -2.887, -14.503)
C9: at (-2.898, -0.766, -2.134); force (-2.698, 0.163, -1.710)
C10: at (-3.394, -0.084, -1.085); force (-5.331, 1.841, -0.968)
C11: at (-2.596, 0.146, -0.061); force (6.143, -0.531, 6.128)
C12: at (1.724, -0.202, 1.941); force (0.093, -4.132, 3.148)
O13: at (2.765, 0.199, 2.379); force (0.159, 1.419, -1.024)
C14: at (1.270, -1.602, 2.779); force (19.432, -1.569, -16.699)
F15: at (0.419, -1.557, 3.419); force (-18.371, 0.620, 14.175)
F16: at (2.404, -2.135, 3.362); force (-0.776, 1.110, 0.449)
F17: at (1.131, -2.598, 1.722); force (-0.695, 1.131, 0.712)
H18: at (1.647, 3.156, -1.643); force (2.911, -0.715, 1.605)
H19: at (3.409, 3.312, -1.213); force (8.394, 4.683, -1.779)
H20: at (3.188, 1.490, 0.615); force (-0.729, 0.203, -1.090)
H21: at (0.370, 1.429, -0.541); force (-3.102, 1.176, -2.446)
H22: at (0.186, -1.527, -1.181); force (2.609, -1.280, -0.422)
H23: at (-1.224, -1.698, -3.183); force (-1.189, 1.011, 2.874)
H24: at (-3.570, -0.966, -2.987); force (0.853, 0.115, 0.355)
H25: at (-4.539, 0.446, -0.977); force (3.271, -1.905, -0.753)
H26: at (-2.887, 0.502, 0.931); force (-0.484, 0.583, -0.573)

CCN(C)C(=O)CCCO:

Energy above the relaxed shape: 3.550 eV

C1: at (-2.214, 0.451, -1.197); force (4.825, -1.880, 0.684)
C2: at (-1.159, 1.277, -0.380); force (-8.992, 3.495, 6.007)
N3: at (0.130, 1.223, -0.477); force (6.637, -0.357, -3.247)
C4: at (0.633, 1.714, -1.817); force (-2.083, -3.984, -1.308)
C5: at (1.000, 0.506, 0.267); force (3.545, -0.040, -1.172)
O6: at (2.175, 0.275, -0.236); force (-3.392, 0.315, 2.030)
C7: at (0.595, 0.059, 1.670); force (-0.210, -1.582, -2.565)
C8: at (0.011, -1.356, 1.510); force (-5.431, -0.313, 1.801)
C9: at (0.654, -2.413, 0.742); force (5.266, 3.660, -3.030)
O10: at (2.112, -2.378, 1.103); force (-0.972, -1.035, 0.300)
H11: at (-1.932, 0.794, -2.166); force (-0.100, -0.600, -1.357)
H12: at (-1.829, -0.670, -1.001); force (-1.783, 2.208, -0.833)
H13: at (-3.214, 0.753, -1.071); force (-1.077, -0.147, 0.909)
H14: at (-1.388, 1.103, 0.917); force (0.130, 0.550, -3.822)
H15: at (-1.461, 2.431, -0.541); force (0.242, -2.210, 0.414)
H16: at (1.665, 1.827, -1.906); force (1.512, 0.641, 0.639)
H17: at (0.468, 0.781, -2.606); force (0.054, 2.388, 1.707)
H18: at (0.020, 2.554, -2.115); force (0.085, 0.136, -0.006)
H19: at (-0.114, 0.702, 2.146); force (-0.206, 0.325, 0.276)
H20: at (1.478, -0.066, 2.215); force (1.328, 0.211, 0.870)
H21: at (-0.224, -1.774, 2.543); force (0.490, 0.643, -0.986)
H22: at (-1.112, -1.324, 1.037); force (2.292, 0.339, 1.041)
H23: at (0.278, -3.366, 0.844); force (-0.721, -1.926, 0.404)
H24: at (0.753, -2.096, -0.361); force (-0.960, -0.793, 1.261)
H25: at (2.530, -1.648, 0.623); force (-0.479, -0.046, -0.013)